Conformers, computed (gas phase, atoms numbered as in the SMILES, hydrogens last, ±0.1 kcal/mol):

O=[N+]([O-])COCOCC(F)F

conformer,shape,energy above the lowest (kcal/mol)
1,O1-N2-C4-O5 -163°; N2-C4-O5-C6 87°; C4-O5-C6-O7 -66°; O5-C6-O7-C8 -76°; C6-O7-C8-C9 169°,0.00
2,O1-N2-C4-O5 9°; N2-C4-O5-C6 -82°; C4-O5-C6-O7 -66°; O5-C6-O7-C8 -69°; C6-O7-C8-C9 172°,0.20
3,O1-N2-C4-O5 9°; N2-C4-O5-C6 -83°; C4-O5-C6-O7 -67°; O5-C6-O7-C8 -75°; C6-O7-C8-C9 73°,0.38
4,O1-N2-C4-O5 166°; N2-C4-O5-C6 -90°; C4-O5-C6-O7 62°; O5-C6-O7-C8 76°; C6-O7-C8-C9 95°,0.92
5,O1-N2-C4-O5 -157°; N2-C4-O5-C6 87°; C4-O5-C6-O7 -71°; O5-C6-O7-C8 -92°; C6-O7-C8-C9 58°,2.31

O=C(O)c1cc(C2CCC2)no1

conformer,shape,energy above the lowest (kcal/mol)
1,O1-C2-O3-H13 0°; O1-C2-C4-C5 0°; C5-C6-C7-C8 -52°,0.00
2,O1-C2-O3-H13 0°; O1-C2-C4-C5 1°; C5-C6-C7-C8 -77°,0.38
3,O1-C2-O3-H13 0°; O1-C2-C4-C5 180°; C5-C6-C7-C8 52°,0.40
4,O1-C2-O3-H13 0°; O1-C2-C4-C5 0°; C5-C6-C7-C8 129°,0.70
5,O1-C2-O3-H13 0°; O1-C2-C4-C5 -179°; C5-C6-C7-C8 179°,0.75

C[C@H]1C[C@H]2CCCC[C@]2(NCc2ccnnc2)C1

conformer,shape,energy above the lowest (kcal/mol)
1,C8-C9-N10-C11 -51°; C9-N10-C11-C12 -178°; N10-C11-C12-C13 53°; C3 on C4 equatorial; N10 on C9 axial; C18 on C9 equatorial,0.00
2,C8-C9-N10-C11 -52°; C9-N10-C11-C12 -176°; N10-C11-C12-C13 -132°; C3 on C4 equatorial; N10 on C9 axial; C18 on C9 equatorial,0.19
3,C8-C9-N10-C11 -61°; C9-N10-C11-C12 -175°; N10-C11-C12-C13 133°; C3 on C4 equatorial; N10 on C9 axial; C18 on C9 equatorial,0.66
4,C8-C9-N10-C11 -66°; C9-N10-C11-C12 -109°; N10-C11-C12-C13 134°; C3 on C4 equatorial; N10 on C9 axial; C18 on C9 equatorial,1.55
5,C8-C9-N10-C11 -42°; C9-N10-C11-C12 -78°; N10-C11-C12-C13 -63°; C3 on C4 equatorial; N10 on C9 axial; C18 on C9 equatorial,1.68

C[C@H]1C[C@@H]2CCCC[C@@]2(NCc2ccnnc2)C1

conformer,shape,energy above the lowest (kcal/mol)
1,C8-C9-N10-C11 52°; C9-N10-C11-C12 167°; N10-C11-C12-C13 -32°; C3 on C4 equatorial; N10 on C9 axial; C18 on C9 equatorial,0.00
2,C8-C9-N10-C11 53°; C9-N10-C11-C12 164°; N10-C11-C12-C13 -25°; C3 on C4 equatorial; N10 on C9 axial; C18 on C9 equatorial,0.03
3,C8-C9-N10-C11 52°; C9-N10-C11-C12 169°; N10-C11-C12-C13 130°; C3 on C4 equatorial; N10 on C9 axial; C18 on C9 equatorial,0.31
4,C8-C9-N10-C11 68°; C9-N10-C11-C12 102°; N10-C11-C12-C13 30°; C3 on C4 equatorial; N10 on C9 axial; C18 on C9 equatorial,0.36
5,C8-C9-N10-C11 79°; C9-N10-C11-C12 -62°; N10-C11-C12-C13 -68°; C3 on C4 equatorial; N10 on C9 axial; C18 on C9 equatorial,2.34

N[C@H]1CCC[C@H](CC[C@H](C(=O)O)c2cccnc2)C1

conformer,shape,energy above the lowest (kcal/mol)
1,H20-N1-C2-C3 -58°; C5-C6-C7-C8 60°; C6-C7-C8-C9 172°; C7-C8-C9-C10 -66°; C8-C9-C10-O11 -39°; N1 on C2 axial; C7 on C6 equatorial,0.00
2,H20-N1-C2-C3 178°; C5-C6-C7-C8 174°; C6-C7-C8-C9 -176°; C7-C8-C9-C10 -176°; C8-C9-C10-O11 -29°; N1 on C2 axial; C7 on C6 equatorial,0.86
3,H20-N1-C2-C3 59°; C5-C6-C7-C8 171°; C6-C7-C8-C9 179°; C7-C8-C9-C10 -60°; C8-C9-C10-O11 127°; N1 on C2 axial; C7 on C6 equatorial,0.98
4,H20-N1-C2-C3 -61°; C5-C6-C7-C8 176°; C6-C7-C8-C9 -173°; C7-C8-C9-C10 -172°; C8-C9-C10-O11 125°; N1 on C2 equatorial; C7 on C6 axial,1.37
5,H20-N1-C2-C3 51°; C5-C6-C7-C8 173°; C6-C7-C8-C9 -58°; C7-C8-C9-C10 71°; C8-C9-C10-O11 65°; N1 on C2 axial; C7 on C6 equatorial; hydrogen bond O12-H···N1 1.95 Å,1.79

N[C@H]1CCC[C@@H](CC[C@@H](C(=O)O)c2cccnc2)C1

conformer,shape,energy above the lowest (kcal/mol)
1,H20-N1-C2-C3 60°; C5-C6-C7-C8 -57°; C6-C7-C8-C9 -55°; C7-C8-C9-C10 178°; C8-C9-C10-O11 -124°; N1 on C2 equatorial; C7 on C6 equatorial,0.00
2,H20-N1-C2-C3 -61°; C5-C6-C7-C8 180°; C6-C7-C8-C9 56°; C7-C8-C9-C10 54°; C8-C9-C10-O11 -121°; N1 on C2 equatorial; C7 on C6 equatorial,0.02
3,H20-N1-C2-C3 -179°; C5-C6-C7-C8 -66°; C6-C7-C8-C9 -65°; C7-C8-C9-C10 81°; C8-C9-C10-O11 39°; N1 on C2 equatorial; C7 on C6 equatorial,0.23
4,H20-N1-C2-C3 -59°; C5-C6-C7-C8 -65°; C6-C7-C8-C9 -176°; C7-C8-C9-C10 172°; C8-C9-C10-O11 -130°; N1 on C2 equatorial; C7 on C6 equatorial,0.39
5,H20-N1-C2-C3 61°; C5-C6-C7-C8 61°; C6-C7-C8-C9 174°; C7-C8-C9-C10 -73°; C8-C9-C10-O11 8°; N1 on C2 equatorial; C7 on C6 equatorial,1.35